# Tautomeric equilibria (calculated, gas phase, 298.15 K, ±1.5 to 4 kJ/mol)

tautomer A,tautomer B,ΔH (A to B) (kJ/mol),ΔG (A to B) (kJ/mol),B at equilibrium (%)
C=C(C)C(C=CB(O)O)=CO,C=C(C)C(C=O)C=CB(O)O,5.3,1.2,38
O=C(O)CC=CC=CO,O=CCC=CCC(=O)O,-16.4,-20.4,>99
O=CCC=CC=C(O)O,O=CCC=CCC(=O)O,-80.4,-85.1,>99
OC=CC=CC=C(O)O,O=CCC=CCC(=O)O,-101.1,-101.2,>99
Fc1cc2c(o1)CC(=S)C=C2,Fc1cc2ccc(S)cc2o1,-94.0,-95.9,>99
C=C(O)C[Si](C)(C)C,CC(=O)C[Si](C)(C)C,-55.4,-56.5,>99
CC(O)=C[Si](C)(C)C,CC(=O)C[Si](C)(C)C,-49.1,-49.5,>99
CC(=O)CC=C(O)C#N,CC(=O)CCC(=O)C#N,-31.2,-28.8,>99
CC(O)=CC=C(O)C#N,CC(=O)CCC(=O)C#N,-50.4,-54.0,>99
C=C(O)CCC(=O)C#N,CC(=O)CCC(=O)C#N,-53.6,-54.4,>99
C=C(O)CC=C(O)C#N,CC(=O)CCC(=O)C#N,-72.0,-76.7,>99
C=CC(OC)OC=CCC(=C)O,C=CC(OC)OC=CCC(C)=O,-54.8,-56.2,>99
C=CC(OC)OC=CC=C(C)O,C=CC(OC)OC=CCC(C)=O,-33.0,-32.7,>99
COC(O)=CNCCc1ccccc1,COC(=O)CNCCc1ccccc1,-105.3,-106.2,>99
C=CCCC=CC(C)=O,C=CCC=CCC(C)=O,8.3,7.8,4
C=CCC=CC=C(C)O,C=CCC=CCC(C)=O,-23.5,-25.0,>99
C=CCC=CCC(=C)O,C=CCC=CCC(C)=O,-47.1,-50.0,>99
C=CCCC=CC(=C)O,C=CCC=CCC(C)=O,-36.2,-39.6,>99
CC(=O)N=c1ncc(CN)c[nH]1,CC(=O)Nc1ncc(CN)cn1,-46.3,-46.6,>99
CC(O)=Nc1ncc(CN)cn1,CC(=O)Nc1ncc(CN)cn1,-32.7,-33.7,>99
C=C(O)Nc1ncc(CN)cn1,CC(=O)Nc1ncc(CN)cn1,-72.9,-75.1,>99
C=C(O)N=c1ncc(CN)c[nH]1,CC(=O)Nc1ncc(CN)cn1,-140.1,-142.4,>99
CS(=O)(=O)C1CC(S)=C(O)O1,CS(=O)(=O)C1CC(S)C(=O)O1,-84.1,-84.4,>99
CS(=O)(=O)C1C=C(S)C(O)O1,CS(=O)(=O)C1CC(S)C(=O)O1,-75.8,-78.0,>99
CS(=O)(=O)C1CC(=S)C(O)O1,CS(=O)(=O)C1CC(S)C(=O)O1,-84.9,-89.0,>99
CCc1cc2cncnc2cc1C(O)=C1CCCC1P(C)C,CCc1cc2cncnc2cc1C(=O)C1CCCC1P(C)C,-23.6,-23.9,>99
CC(O)=CC(=O)N(C)C,CC(=O)C=C(O)N(C)C,15.6,14.4,<1
CC(=O)CC(=O)N(C)C,CC(=O)C=C(O)N(C)C,7.5,9.3,2
C=C(O)C=C(O)N(C)C,CC(=O)C=C(O)N(C)C,-107.8,-111.9,>99
C=C(O)CC(=O)N(C)C,CC(=O)C=C(O)N(C)C,-35.1,-36.1,>99